**Isomers of C5H9F (computed, isolated molecules, 298.15 K, from a machine-learned potential, ±0.7 kJ/mol)**

{"isomer": "CCC/C=C/F", "delta_h_relative_to_the_lowest_isomer_listed_kj_per_mol": 1.5}
{"isomer": "CCC/C=C\\F", "delta_h_relative_to_the_lowest_isomer_listed_kj_per_mol": 0.0}